Geometry (calculated, isolated molecules, Å, at the energy minimum):

CC(C)c1cccc2ccc(C3CC3)cc12, C16H18

Rotational constants (GHz): 0.882, 0.355, 0.269

34
C16H18
C 1.29 -0.27 -2.75
C 0.93 1.08 -2.10
C 1.55 2.21 -2.91
C 1.34 1.08 -0.64
C 2.49 1.70 -0.21
C 2.90 1.67 1.14
C 2.15 1.02 2.07
C 0.95 0.36 1.69
C 0.15 -0.32 2.64
C -1.01 -0.95 2.28
C -1.44 -0.93 0.93
C -2.69 -1.60 0.51
C -3.16 -2.86 1.20
C -3.91 -1.58 1.41
C -0.67 -0.28 -0.01
C 0.54 0.39 0.33
H 0.92 -0.30 -3.77
H 2.37 -0.39 -2.76
H 0.86 -1.10 -2.20
H -0.15 1.20 -2.14
H 1.13 2.22 -3.91
H 2.63 2.10 -3.00
H 1.35 3.18 -2.45
H 3.10 2.24 -0.92
H 3.81 2.18 1.43
H 2.45 0.99 3.11
H 0.48 -0.33 3.67
H -1.60 -1.45 3.03
H -2.90 -1.55 -0.55
H -3.62 -3.62 0.59
H -2.55 -3.23 2.01
H -4.87 -1.47 0.95
H -3.80 -1.08 2.36
H -1.01 -0.28 -1.04

CCO[C@](Cl)(CC#N)Oc1ccc(B(O)OCC(=O)O)cc1, C13H15BClNO6

Rotational constants (GHz): 0.762, 0.089, 0.086

37
C13H15BClNO6
C 0.61 -1.39 4.01
C 1.47 -1.95 2.90
O 0.61 -2.74 2.06
C 1.15 -3.12 0.86
Cl -0.12 -4.10 0.06
C 2.41 -3.98 0.98
C 2.24 -5.08 1.92
N 2.12 -5.93 2.69
O 1.55 -2.06 0.05
C 0.71 -1.00 -0.23
C -0.61 -0.89 0.18
C -1.32 0.25 -0.19
C -0.76 1.27 -0.95
B -1.56 2.54 -1.37
O -2.92 2.66 -1.29
O -0.85 3.62 -1.82
C -1.55 4.71 -2.36
C -2.08 4.39 -3.74
O -2.01 3.33 -4.28
O -2.65 5.48 -4.28
C 0.58 1.13 -1.33
C 1.31 0.00 -0.99
H 0.15 -2.20 4.57
H 1.22 -0.80 4.69
H -0.17 -0.75 3.59
H 1.92 -1.15 2.31
H 2.26 -2.59 3.31
H 2.66 -4.37 -0.00
H 3.23 -3.35 1.31
H -1.08 -1.65 0.78
H -2.35 0.32 0.14
H -3.35 1.85 -1.03
H -0.86 5.55 -2.44
H -2.39 5.02 -1.74
H -2.98 5.21 -5.15
H 1.05 1.90 -1.92
H 2.34 -0.12 -1.29

OCC/C=C/[C@H](O)c1ccncc1, C10H13NO2

Rotational constants (GHz): 1.291, 0.447, 0.381

26
C10H13NO2
O 1.79 -1.80 -1.66
C 2.99 -1.09 -1.44
C 2.75 0.42 -1.39
C 1.87 0.77 -0.23
C 0.59 1.11 -0.35
C -0.33 1.37 0.80
O 0.40 1.25 2.01
C -1.50 0.41 0.75
C -1.34 -0.92 1.14
C -2.43 -1.78 1.06
N -3.64 -1.41 0.61
C -3.77 -0.13 0.24
C -2.75 0.80 0.29
H 1.14 -1.47 -1.05
H 3.47 -1.41 -0.51
H 3.65 -1.33 -2.27
H 2.29 0.73 -2.32
H 3.72 0.93 -1.30
H 2.30 0.69 0.77
H 0.14 1.19 -1.33
H -0.73 2.39 0.71
H -0.21 1.38 2.74
H -0.39 -1.27 1.51
H -2.33 -2.81 1.35
H -4.76 0.15 -0.12
H -2.93 1.82 -0.02

OCC/C=C\[C@H](O)c1ccncc1, C10H13NO2

Rotational constants (GHz): 2.171, 0.379, 0.337

26
C10H13NO2
O -0.90 2.93 -1.14
C 0.44 3.30 -1.43
C 1.30 2.05 -1.32
C 1.41 1.57 0.09
C 0.69 0.60 0.66
C -0.39 -0.19 -0.04
O -1.65 0.44 0.13
C -0.47 -1.60 0.50
C 0.66 -2.41 0.49
C 0.57 -3.70 0.99
N -0.56 -4.23 1.48
C -1.64 -3.44 1.47
C -1.65 -2.13 1.00
H -1.45 3.71 -1.15
H 0.79 4.05 -0.72
H 0.51 3.71 -2.44
H 2.30 2.29 -1.71
H 0.88 1.29 -1.98
H 2.11 2.11 0.72
H 0.82 0.39 1.71
H -0.16 -0.26 -1.11
H -1.55 1.33 -0.22
H 1.61 -2.04 0.11
H 1.44 -4.35 0.99
H -2.54 -3.88 1.87
H -2.55 -1.54 1.02

O=CC/C=N/CC=O, C5H7NO2

Rotational constants (GHz): 8.379, 0.711, 0.681

15
C5H7NO2
O -1.70 -2.46 -1.03
C -1.08 -1.91 -1.91
C -0.07 -0.82 -1.66
C 0.08 -0.48 -0.22
N -0.10 0.71 0.19
C 0.07 0.95 1.61
C 0.98 2.13 1.82
O 1.72 2.24 2.77
H -1.23 -2.19 -2.96
H 0.89 -1.16 -2.08
H -0.36 0.07 -2.23
H 0.34 -1.29 0.46
H 0.44 0.09 2.17
H -0.91 1.23 2.02
H 0.93 2.91 1.04

O=CC/C=N\CC=O, C5H7NO2

Rotational constants (GHz): 4.686, 1.106, 0.986

15
C5H7NO2
O -2.11 -2.08 -1.39
C -1.20 -1.39 -1.79
C -0.24 -0.64 -0.90
C -0.45 -0.93 0.56
N -0.29 -0.14 1.55
C 0.15 1.22 1.31
C 1.59 1.34 0.88
O 2.26 0.44 0.45
H -1.01 -1.28 -2.87
H -0.32 0.42 -1.14
H 0.78 -0.92 -1.18
H -0.76 -1.94 0.80
H -0.44 1.74 0.54
H 0.02 1.80 2.22
H 2.01 2.36 0.98